Vibrations of BrC/N=C/Cc1ccccc1, C9H10BrN, computed (gas phase, harmonic):

Frequencies (harmonic, cm-1): 20, 26, 68, 91, 187, 244, 308, 327, 357, 410, 472, 559, 588, 628, 661, 712, 761, 814, 862, 892, 928, 946, 991, 991, 1008, 1019, 1050, 1071, 1100, 1110, 1174, 1201, 1204, 1222, 1234, 1277, 1305, 1337, 1366, 1397, 1477, 1489, 1500, 1533, 1634, 1653, 1710, 3013, 3049, 3053, 3113, 3163, 3172, 3175, 3188, 3197, 3208
Zero-point energy: 106.1 kcal/mol
Entropy at 298.15 K (vibrations below 60 cm^-1 counted as 60): 436.4 J/(mol K)
Rotational constants (GHz): 1.661, 0.325, 0.281